# Electron affinities of radicals, calculated (isolated molecules, 298.15 K, ±2 kJ/mol)

| radical | anion | electron affinity (kJ/mol) |
| --- | --- | --- |
| COC(=O)[CH]C(N)C#N | COC(=O)[CH-]C(N)C#N | 228 |
| COC(=O)C[C](N)C#N | COC(=O)C[C-](N)C#N | 107 |
| COC(=O)CC([NH])C#N | COC(=O)CC([NH-])C#N | 181 |
| COC(C)([NH])C#N | COC(C)([NH-])C#N | 213 |
| COC(N)(C#N)[CH]C(=O)O | COC(N)(C#N)[CH-]C(=O)O | 269 |
| COC(N)(C#N)CC([O])=O | COC(N)(C#N)CC(=O)[O-] | 400 |